Calculated forces (eV/Å, ±0.009) and positions (Å), a distorted molecule. Atoms in the order of the SMILES, hydrogens last

C=CO[C@@H](/C=C/C)CC#N

Energy above the relaxed shape: 0.66 eV

21
forces, positions
C 0.55 -11.05 -1.02 2.17 -1.14 -1.06
C 1.11 3.31 -0.69 1.39 -2.17 -0.50
O -0.09 -0.28 0.08 0.37 -1.96 0.37
C -0.05 -0.06 -0.01 0.10 -0.62 0.75
C 0.03 0.01 -0.02 -0.61 0.14 -0.33
C 0.00 0.00 0.00 -0.32 1.40 -0.66
C 0.02 0.02 0.02 -1.07 2.20 -1.67
C -0.01 0.00 0.01 -0.76 -0.76 2.01
C 0.01 -0.04 -0.02 -1.03 0.54 2.62
N -0.01 0.04 0.02 -1.22 1.57 3.10
H -0.69 6.53 0.85 2.08 -0.21 -0.94
H -1.08 1.34 0.95 2.96 -1.63 -1.73
H 0.22 0.20 -0.17 1.51 -3.23 -0.68
H 0.03 -0.01 0.00 1.04 -0.11 1.01
H -0.01 0.00 0.01 -1.43 -0.39 -0.81
H -0.01 0.00 0.00 0.51 1.89 -0.15
H 0.00 -0.01 -0.01 -1.48 3.10 -1.22
H 0.00 0.00 0.01 -0.40 2.52 -2.47
H -0.01 -0.01 -0.01 -1.88 1.62 -2.11
H 0.00 0.00 0.00 -0.25 -1.40 2.73
H 0.01 0.00 0.00 -1.70 -1.24 1.75

Bond to hydrogen, length, relaxed length, force on H away from its neighbour:
C1–H11 0.94 1.07 6.62
C1–H12 1.15 1.08 -1.87
C2–H13 1.08 1.08 -0.14
C4–H14 1.10 1.10 0.02
C5–H15 1.09 1.09 0.00
C6–H16 1.09 1.09 -0.01
C7–H17 1.09 1.09 -0.01
C7–H18 1.09 1.09 -0.01
C7–H19 1.09 1.09 0.02
C8–H20 1.09 1.09 0.00
C8–H21 1.09 1.09 -0.01